Heats of reaction (computed, isolated molecules, 298.15 K, ±3 to 5 kJ/mol)

| reaction | ΔH (kJ/mol) |
| --- | --- |
| COCOC(=O)OCC(F)F + O → COCO + O=C(O)OCC(F)F | 7 |
| COCOC(=O)OCC(F)F + C → CCOC(=O)OCOC + FCF | 25 |
| COCOC(=O)OCC(F)F + ClCl → COCOC(=O)OCC(F)(F)Cl + Cl | -119 |
| COCOC(=O)OCC(F)F + C → CC(F)F + COCOC(=O)OC | 6 |
| COCOC(=O)OCC(F)F + ClCl → COCOC(=O)OC(Cl)C(F)F + Cl | -103 |
| COCOC(=O)OCC(F)F + O → COCOC(=O)O + OCC(F)F | 8 |
| CCNC(=O)NCC(C)(C)C + O → CC(C)(C)CN + CCNC(=O)O | 17 |
| CCNC(=O)NCC(C)(C)C + ClCl → CCNC(=O)NC(Cl)C(C)(C)C + Cl | -133 |
| CCNC(=O)NCC(C)(C)C + ClCl → CC(Cl)NC(=O)NCC(C)(C)C + Cl | -139 |
| CCNC(=O)NCC(C)(C)C + C → CC + CNC(=O)NCC(C)(C)C | 20 |
| CCNC(=O)NCC(C)(C)C + O → CC(C)(C)CNC(=O)O + CCN | 14 |
| Clc1cc(Cc2ccccc2)[nH]n1 + O[N+](=O)[O-] → O=[N+]([O-])c1cccc(Cc2cc(Cl)n[nH]2)c1 + O | -123 |
| Clc1cc(Cc2ccccc2)[nH]n1 + ClCl → Clc1n[nH]c(Cc2ccccc2)c1Cl + Cl | -110 |
| Clc1cc(Cc2ccccc2)[nH]n1 + ClCl → Clc1cc(Cc2ccccc2Cl)[nH]n1 + Cl | -125 |
| Clc1cc(Cc2ccccc2)[nH]n1 + O[N+](=O)[O-] → O=[N+]([O-])c1ccc(Cc2cc(Cl)n[nH]2)cc1 + O | -123 |
| Clc1cc(Cc2ccccc2)[nH]n1 + C → Cc1cc(Cl)n[nH]1 + Cc1ccccc1 | 12 |
| Clc1cc(Cc2ccccc2)[nH]n1 + ClCl → Clc1cc(C(Cl)c2ccccc2)[nH]n1 + Cl | -115 |
| O=C(Nc1ccc2ncnnc2c1)c1noc2cnccc12 + O → Nc1ccc2ncnnc2c1 + O=C(O)c1noc2cnccc12 | 24 |
| O=C(Nc1ccc2ncnnc2c1)c1noc2cnccc12 + O[N+](=O)[O-] → O=C(Nc1ccc2nc([N+](=O)[O-])nnc2c1)c1noc2cnccc12 + O | -95 |
| O=C(Nc1ccc2ncnnc2c1)c1noc2cnccc12 + ClCl → O=C(Nc1ccc2ncnnc2c1)c1noc2cnc(Cl)cc12 + Cl | -120 |
| O=C(Nc1ccc2ncnnc2c1)c1noc2cnccc12 + C → Cc1noc2cnccc12 + O=CNc1ccc2ncnnc2c1 | 28 |
| O=C(Nc1ccc2ncnnc2c1)c1noc2cnccc12 + O[N+](=O)[O-] → O=C(Nc1ccc2ncnnc2c1)c1noc2cncc([N+](=O)[O-])c12 + O | -83 |
| O=C(Nc1ccc2ncnnc2c1)c1noc2cnccc12 + ClCl → O=C(Nc1cc(Cl)c2ncnnc2c1)c1noc2cnccc12 + Cl | -110 |
| COc1cc(C2CC2)[nH]n1 + ClCl → COc1cc(C2CC2Cl)[nH]n1 + Cl | -117 |
| COc1cc(C2CC2)[nH]n1 + ClCl → COc1n[nH]c(C2CC2)c1Cl + Cl | -108 |
| COc1cc(C2CC2)[nH]n1 + [H][H] → COc1cc(C(C)C)[nH]n1 | -155 |
| COc1cc(C2CC2)[nH]n1 + ClCl → ClCOc1cc(C2CC2)[nH]n1 + Cl | -124 |
| COc1cc(C2CC2)[nH]n1 + [H][H] → CCCc1cc(OC)n[nH]1 | -152 |
| COc1cc(C2CC2)[nH]n1 + O[N+](=O)[O-] → COc1n[nH]c(C2CC2)c1[N+](=O)[O-] + O | -113 |
| O=C1NC(Cc2ccccc2)C1OC(F)(F)F + ClCl → O=C1NC(Cc2cccc(Cl)c2)C1OC(F)(F)F + Cl | -122 |
| O=C1NC(Cc2ccccc2)C1OC(F)(F)F + ClCl → O=C1NC(Cc2ccccc2)C1(Cl)OC(F)(F)F + Cl | -109 |
| O=C1NC(Cc2ccccc2)C1OC(F)(F)F + O[N+](=O)[O-] → O=C1NC(Cc2cccc([N+](=O)[O-])c2)C1OC(F)(F)F + O | -123 |
| O=C1NC(Cc2ccccc2)C1OC(F)(F)F + ClCl → O=C1NC(Cc2ccc(Cl)cc2)C1OC(F)(F)F + Cl | -121 |
| O=C1NC(Cc2ccccc2)C1OC(F)(F)F + O[N+](=O)[O-] → O=C1NC(Cc2ccc([N+](=O)[O-])cc2)C1OC(F)(F)F + O | -124 |
| O=C1NC(Cc2ccccc2)C1OC(F)(F)F + ClCl → O=C1NC(C(Cl)c2ccccc2)C1OC(F)(F)F + Cl | -119 |
| O=C1NC(Cc2ccccc2)C1OC(F)(F)F + C → CC1NC(=O)C1OC(F)(F)F + Cc1ccccc1 | 15 |